## Deprotonation enthalpies (computed, gas phase, 298.15 K, machine-learned potential, ±0.7 kcal/mol)

### c1nnnc2c1NC1CCC21

| ion formed | atom | deprotonation enthalpy (kcal/mol) |
| --- | --- | --- |
| c1nnnc2c1[N-]C1CCC21 | N | 341.8 |

### CN(C)c1cc(F)c(C#N)c(NS(=O)(=O)c2nnsn2)c1C(N)O

| ion formed | atom | deprotonation enthalpy (kcal/mol) |
| --- | --- | --- |
| CN(C)c1cc(F)c(C#N)c([N-]S(=O)(=O)c2nnsn2)c1C(N)O | N | 313.3 |